Conformers, calculated (gas phase, atoms numbered as in the SMILES, hydrogens last, from a machine-learned potential, ±0.1 kcal/mol)

N#COCSc1c(CO)ccc(S(=O)(=O)Nc2ncsn2)c1O:

conformer: shape, relative energy (kcal/mol)
1: C2-O3-C4-S5 52°; O3-C4-S5-C6 -90°; C4-S5-C6-C7 120°; C6-C7-C8-O9 -135°; C7-C8-O9-H28 69°; hydrogen bond O9-H···N1 2.11 Å; hydrogen bond O23-H···O15 1.72 Å, 0.00
2: C2-O3-C4-S5 51°; O3-C4-S5-C6 60°; C4-S5-C6-C7 -123°; C6-C7-C8-O9 -173°; C7-C8-O9-H28 78°; hydrogen bond O23-H···O14 1.74 Å, 3.35
3: C2-O3-C4-S5 -167°; O3-C4-S5-C6 73°; C4-S5-C6-C7 -114°; C6-C7-C8-O9 -68°; C7-C8-O9-H28 82°; hydrogen bond O23-H···O14 1.75 Å, 3.76
4: C2-O3-C4-S5 165°; O3-C4-S5-C6 -73°; C4-S5-C6-C7 116°; C6-C7-C8-O9 -170°; C7-C8-O9-H28 77°; hydrogen bond O23-H···O14 1.75 Å, 3.81
5: C2-O3-C4-S5 101°; O3-C4-S5-C6 -82°; C4-S5-C6-C7 119°; C6-C7-C8-O9 -72°; C7-C8-O9-H28 155°; hydrogen bond O23-H···O14 1.72 Å, 4.80

N#COCc1c(NO)nnc(CCO)c1[N+](=O)[O-]:

1: C2-O3-C4-C5 -60°; O3-C4-C5-C6 -46°; C5-C6-N7-O8 -49°; C6-N7-O8-H22 124°; N10-C11-C12-C13 -17°; hydrogen bond O14-H···N10 2.14 Å, 0.00
2: C2-O3-C4-C5 -66°; O3-C4-C5-C6 -60°; C5-C6-N7-O8 176°; C6-N7-O8-H22 2°; N10-C11-C12-C13 -4°; hydrogen bond N7-H···O3 2.28 Å; hydrogen bond O8-H···N9 1.92 Å; hydrogen bond O14-H···N10 2.23 Å, 0.45
3: C2-O3-C4-C5 110°; O3-C4-C5-C6 -62°; C5-C6-N7-O8 -53°; C6-N7-O8-H22 134°; N10-C11-C12-C13 80°; hydrogen bond O8-H···N1 2.18 Å, 0.73
4: C2-O3-C4-C5 -178°; O3-C4-C5-C6 -58°; C5-C6-N7-O8 176°; C6-N7-O8-H22 2°; N10-C11-C12-C13 -93°; hydrogen bond N7-H···O3 2.21 Å; hydrogen bond O8-H···N9 1.90 Å, 1.26
5: C2-O3-C4-C5 68°; O3-C4-C5-C6 -133°; C5-C6-N7-O8 -60°; C6-N7-O8-H22 142°; N10-C11-C12-C13 -98°, 1.58

N#COCc1ccnnc1:

1: C2-O3-C4-C5 66°; O3-C4-C5-C6 -90°, 0.00
2: C2-O3-C4-C5 -65°; O3-C4-C5-C6 -62°, 0.77
3: C2-O3-C4-C5 178°; O3-C4-C5-C6 -47°, 0.98

N#COCc1cnon1:

1: C2-O3-C4-C5 68°; O3-C4-C5-C6 -69°, 0.00
2: C2-O3-C4-C5 -66°; O3-C4-C5-C6 -55°, 0.97
3: C2-O3-C4-C5 -180°; O3-C4-C5-C6 1°, 1.68

N#CON(/C(=N/O)S(N)(=O)=O)c1nnsc1[N+](=O)[O-]:

1: C2-O3-N4-C5 -89°; O3-N4-C5-N6 -1°; C5-N6-O7-H20 -175°; N4-C5-S8-N9 126°; C5-S8-N9-H21 66°, 0.00
2: C2-O3-N4-C5 -136°; O3-N4-C5-N6 -115°; C5-N6-O7-H20 -178°; N4-C5-S8-N9 115°; C5-S8-N9-H21 66°, 0.60
3: C2-O3-N4-C5 -76°; O3-N4-C5-N6 10°; C5-N6-O7-H20 177°; N4-C5-S8-N9 -124°; C5-S8-N9-H21 64°, 0.83
4: C2-O3-N4-C5 -61°; O3-N4-C5-N6 110°; C5-N6-O7-H20 177°; N4-C5-S8-N9 -121°; C5-S8-N9-H21 -66°, 2.00

N#CON(/C(=N\O)S(N)(=O)=O)c1nnsc1[N+](=O)[O-]:

1: C2-O3-N4-C5 125°; O3-N4-C5-N6 -68°; C5-N6-O7-H20 -179°; N4-C5-S8-N9 -172°; C5-S8-N9-H21 -71°, 0.00
2: C2-O3-N4-C5 113°; O3-N4-C5-N6 117°; C5-N6-O7-H20 -177°; N4-C5-S8-N9 -51°; C5-S8-N9-H21 -64°, 1.44
3: C2-O3-N4-C5 131°; O3-N4-C5-N6 117°; C5-N6-O7-H20 -175°; N4-C5-S8-N9 -108°; C5-S8-N9-H21 -69°, 1.52
4: C2-O3-N4-C5 -87°; O3-N4-C5-N6 -32°; C5-N6-O7-H20 -179°; N4-C5-S8-N9 -62°; C5-S8-N9-H21 64°, 1.70
5: C2-O3-N4-C5 -133°; O3-N4-C5-N6 -128°; C5-N6-O7-H20 179°; N4-C5-S8-N9 -90°; C5-S8-N9-H21 113°, 3.93